**Conformers (computed, gas phase, atoms numbered as in the SMILES, hydrogens last, machine-learned potential, ±0.4 kJ/mol)**

O=C(/C=C\[C@@H](O)[C@H]1CO1)Cc1ccccc1

| conformer | shape | relative energy (kJ/mol) |
| --- | --- | --- |
| 1 | O1-C2-C3-C4 14°; C3-C4-C5-O6 156°; C4-C5-O6-H20 84°; C4-C5-C7-C8 -155°; O1-C2-C10-C11 113°; hydrogen bond O6-H···O9 2.13 Å | 0.00 |
| 2 | O1-C2-C3-C4 11°; C3-C4-C5-O6 156°; C4-C5-O6-H20 84°; C4-C5-C7-C8 -156°; O1-C2-C10-C11 -119°; hydrogen bond O6-H···O9 2.12 Å | 0.79 |
| 3 | O1-C2-C3-C4 12°; C3-C4-C5-O6 -44°; C4-C5-O6-H20 55°; C4-C5-C7-C8 -28°; O1-C2-C10-C11 -95°; hydrogen bond O6-H···O1 1.77 Å | 5.61 |
| 4 | O1-C2-C3-C4 12°; C3-C4-C5-O6 152°; C4-C5-O6-H20 172°; C4-C5-C7-C8 113°; O1-C2-C10-C11 4° | 7.20 |

C=C(C)[C@@H](C)C=O

| conformer | shape | relative energy (kJ/mol) |
| --- | --- | --- |
| 1 | C1-C2-C4-C5 131°; C2-C4-C6-O7 -121° | 0.00 |
| 2 | C1-C2-C4-C5 -27°; C2-C4-C6-O7 -130° | 5.00 |
| 3 | C1-C2-C4-C5 124°; C2-C4-C6-O7 2° | 5.70 |

C=C[C@@H](OC/C=C\CCl)c1ccc(Cl)cc1

| conformer | shape | relative energy (kJ/mol) |
| --- | --- | --- |
| 1 | C1-C2-C3-O4 125°; C2-C3-O4-C5 -168°; C3-O4-C5-C6 76°; O4-C5-C6-C7 -110°; C6-C7-C8-Cl9 123° | 0.00 |
| 2 | C1-C2-C3-O4 -135°; C2-C3-O4-C5 -174°; C3-O4-C5-C6 61°; O4-C5-C6-C7 -125°; C6-C7-C8-Cl9 -108° | 3.19 |
| 3 | C1-C2-C3-O4 124°; C2-C3-O4-C5 -179°; C3-O4-C5-C6 68°; O4-C5-C6-C7 24°; C6-C7-C8-Cl9 -125° | 5.15 |
| 4 | C1-C2-C3-O4 -1°; C2-C3-O4-C5 -170°; C3-O4-C5-C6 -177°; O4-C5-C6-C7 113°; C6-C7-C8-Cl9 102° | 6.66 |
| 5 | C1-C2-C3-O4 4°; C2-C3-O4-C5 -167°; C3-O4-C5-C6 -167°; O4-C5-C6-C7 14°; C6-C7-C8-Cl9 106° | 7.51 |

NN[C@@H]1CCCCc2nncnc2C1

| conformer | shape | relative energy (kJ/mol) |
| --- | --- | --- |
| 1 | H15-N1-N2-C3 86°; N1-N2-C3-C4 -166° | 0.00 |
| 2 | H15-N1-N2-C3 -146°; N1-N2-C3-C4 -168° | 2.27 |
| 3 | H15-N1-N2-C3 36°; N1-N2-C3-C4 -55° | 5.62 |
| 4 | H15-N1-N2-C3 -85°; N1-N2-C3-C4 -66° | 6.39 |
| 5 | H15-N1-N2-C3 39°; N1-N2-C3-C4 70°; hydrogen bond N1-H···N12 2.18 Å | 9.28 |